Computed reaction enthalpies from bond strengths (isolated molecules, 298.15 K, bond dissociation enthalpies in kcal/mol, ±0.4 kcal/mol)

CC(=O)CC1CS1 + N -> CN + O=CCC1CS1
Broken: C-C in CC(=O)CC1CS1 84.7, N-H in N 107.2
Formed: C-N in CN 84.2, C-H in O=CCC1CS1 89.2
ΔH = 191.9 - 173.4 = 18.5 kcal/mol

COC(=O)C1CS1 + [H][H] -> O=CC1CS1 + CO
Broken: C-O in COC(=O)C1CS1 100.3, H-H in [H][H] 104.1
Formed: C-H in O=CC1CS1 91.6, O-H in CO 104.7
ΔH = 204.4 - 196.3 = 8.1 kcal/mol